**Computed reaction thermochemistry (gas phase, 298.15 K, ±0.7 kcal/mol)**

reaction	type	heat of reaction (kcal/mol)
NCc1nsnc1F + ClCl ⇌ NC(Cl)c1nsnc1F + Cl	chlorination of a saturated carbon	-31.8
CP(C)c1cnon1 + O[N+](=O)[O-] ⇌ CP(C)c1nonc1[N+](=O)[O-] + O	nitration of the aromatic ring with nitric acid	-19.7
CP(C)c1cnon1 + ClCl ⇌ CP(C)c1nonc1Cl + Cl	chlorination of the aromatic ring	-25.5
CP(C)c1cnon1 + ClCl ⇌ CP(CCl)c1cnon1 + Cl	chlorination of a saturated carbon	-25.7
N#CC1CCCC(C(N)=O)N1 + O ⇌ NC(=O)C1CCCC(C(N)=O)N1	addition of water to the C≡N bond	-19.9
N#CC1CCCC(C(N)=O)N1 + C ⇌ C#N + CC1CCCC(C(N)=O)N1	exchange of groups with methane	5.4
N#CC1CCCC(C(N)=O)N1 + O ⇌ N + N#CC1CCCC(C(=O)O)N1	hydrolysis of the C(=O)-N bond	1.4
N#CC1CCCC(C(N)=O)N1 + ClCl ⇌ N#CC1NC(C(N)=O)CCC1Cl + Cl	chlorination of a saturated carbon	-29.9
N#CC1CCCC(C(N)=O)N1 + C ⇌ CC1CCCC(C#N)N1 + NC=O	exchange of groups with methane	6.6
N#CC1CCCC(C(N)=O)N1 + ClCl ⇌ N#CC1CCC(Cl)C(C(N)=O)N1 + Cl	chlorination of a saturated carbon	-29.3